Molecules in contact (computed, gas phase, best geometry found, against the relaxed molecules far apart, machine-learned potential, ±0.1 kcal/mol):

pair	interaction energy (kcal/mol)	closest contact
N#C/C=C/CCl with acetylene (C#C)	-3.0	N···H 2.57 Å
C=CN1CC1 with fluoroform (FC(F)F)	-4.8	N···H 2.26 Å